**Conformers of C(=N\c1nnc2cncnc2n1)/c1ccccc1 (computed, isolated molecules, atoms numbered as in the SMILES, hydrogens last, ±0.1 kcal/mol)**

conformer: shape | ΔE (kcal/mol)
1: C1-N2-C3-N4 146°; N2-C1-C13-C14 0° | 0.00
2: C1-N2-C3-N4 -35°; N2-C1-C13-C14 -178° | 0.60